Calculated positions (Å) and forces (kcal/mol/Å, ±0.2), distorted molecules. Atoms in the order of the SMILES, hydrogens last

CC(C)(C)/C=N\C(=O)CCCl

Energy above the relaxed shape: 11.7 kcal/mol

25
positions, forces
C -0.170 0.569 -1.219 -9.6 34.1 -2.4
C -1.374 0.618 -0.252 13.6 8.7 -41.6
C -2.381 -0.447 -0.706 12.7 -31.8 54.0
C -2.063 2.011 -0.349 45.0 -17.1 58.5
C -0.943 0.371 1.152 -9.5 -22.0 31.7
N -0.014 -0.341 1.685 -19.7 19.7 -19.2
C 0.904 -1.085 0.999 -11.0 -100.0 -43.0
O 0.625 -2.212 0.457 14.6 82.7 38.3
C 2.315 -0.630 1.147 11.7 -0.4 -19.1
C 3.318 -1.375 0.285 6.4 23.0 -8.8
Cl 3.240 -0.815 -1.439 -2.4 -6.0 8.9
H -0.471 0.891 -2.218 -5.4 4.3 1.6
H 0.606 1.276 -0.899 -1.0 -5.5 -0.7
H 0.254 -0.386 -1.388 9.0 -24.1 7.5
H -1.867 -1.435 -0.661 -11.1 13.3 -3.8
H -3.244 -0.501 -0.012 8.1 1.6 -8.1
H -2.743 -0.274 -1.678 -7.2 9.0 -28.8
H -2.874 2.005 0.368 -11.6 5.4 -4.7
H -2.338 2.207 -1.332 -17.8 7.4 -36.8
H -1.347 2.782 -0.009 -7.6 -4.4 -6.1
H -1.643 0.746 1.894 -0.6 8.2 1.9
H 2.590 -0.771 2.168 3.4 -1.9 20.9
H 2.343 0.430 0.957 4.2 10.9 -1.1
H 3.146 -2.423 0.307 -7.0 -18.1 -4.3
H 4.358 -1.188 0.561 -7.3 3.0 4.9

Bond to hydrogen, length, relaxed length, force on H away from its neighbour:
C1–H12 1.092 1.091 1.3
C1–H13 1.097 1.091 -4.5
C1–H14 1.058 1.087 24.2
C3–H15 1.115 1.089 -17.1
C3–H16 1.109 1.091 -11.5
C3–H17 1.052 1.090 30.6
C4–H18 1.083 1.090 5.5
C4–H19 1.039 1.090 40.9
C4–H20 1.106 1.090 -9.9
C5–H21 1.087 1.092 4.5
C9–H22 1.067 1.093 21.1
C9–H23 1.077 1.089 11.0
C10–H24 1.062 1.086 18.9
C10–H25 1.092 1.085 -5.2

ClC/C=C/C1CC1

Energy above the relaxed shape: 13.3 kcal/mol

16
positions, forces
Cl -2.955 1.541 1.401 -0.6 8.8 1.2
C -2.186 -0.052 1.501 -49.0 -38.1 -93.6
C -1.177 -0.262 0.381 -38.0 21.0 -19.5
C 0.098 -0.423 0.686 49.4 -21.6 -0.2
C 1.248 -0.572 -0.306 -40.1 1.4 0.4
C 1.937 0.676 -0.728 -7.1 -7.7 -15.8
C 0.984 -0.081 -1.714 51.9 8.4 1.0
H -3.022 -0.800 1.254 22.9 24.6 18.7
H -1.838 -0.201 2.452 23.9 -6.8 49.1
H -1.603 -0.193 -0.711 23.9 -3.8 53.2
H 0.405 -0.524 1.753 -8.8 7.1 -19.1
H 1.854 -1.464 -0.244 -0.7 -0.2 6.1
H 3.005 0.598 -0.897 -4.4 5.4 -1.6
H 1.543 1.611 -0.365 4.1 0.8 3.9
H 1.553 -0.527 -2.566 -23.4 5.0 20.4
H 0.082 0.465 -1.914 -4.0 -4.4 -4.4

Bond to hydrogen, length, relaxed length, force on H away from its neighbour:
C2–H8 1.149 1.086 -36.7
C2–H9 1.024 1.086 54.7
C3–H10 1.174 1.083 -58.4
C4–H11 1.115 1.086 -21.3
C5–H12 1.080 1.083 0.1
C6–H13 1.084 1.079 -4.5
C6–H14 1.078 1.079 0.5
C7–H15 1.117 1.078 -29.5
C7–H16 1.073 1.079 1.9

C=C/C=C/O[C@@H](C=C)c1ccc(C#N)cc1

Energy above the relaxed shape: 56.8 kcal/mol

29
positions, forces
C 3.242 -2.069 -1.936 -35.1 -3.3 58.6
C 2.690 -0.922 -2.245 -35.8 70.4 30.9
C 1.816 -0.061 -1.296 67.5 -142.2 21.7
C 1.380 1.057 -1.705 -87.7 81.1 101.1
O 0.539 1.959 -0.863 39.5 -53.7 -44.0
C 0.279 1.443 0.444 52.6 74.1 6.0
C -0.176 2.718 1.139 -144.4 -56.4 -153.0
C 0.210 3.124 2.240 70.4 69.3 142.8
C -0.614 0.346 0.522 -105.9 -66.5 -36.8
C -0.666 -0.590 1.564 22.1 44.4 -22.3
C -1.590 -1.610 1.668 17.5 3.4 13.1
C -2.527 -1.755 0.717 -15.2 69.2 -89.8
C -3.482 -2.762 0.739 23.4 19.4 2.1
N -4.223 -3.619 0.704 -48.8 -52.0 -0.7
C -2.586 -0.790 -0.483 45.5 -40.1 92.7
C -1.622 0.203 -0.537 -0.8 -19.4 22.0
H 3.774 -2.618 -2.598 39.4 -31.7 -43.9
H 3.029 -2.553 -0.971 2.4 7.6 -9.9
H 2.884 -0.361 -3.139 5.0 -8.5 -16.0
H 1.667 -0.562 -0.299 -2.8 22.1 -27.1
H 1.555 1.479 -2.590 12.1 37.7 -76.5
H 1.192 1.115 0.928 15.4 5.5 1.7
H -1.229 3.132 0.667 66.5 -18.5 22.0
H 1.093 2.712 2.708 1.7 -6.0 2.8
H -0.147 4.018 2.748 -6.2 -6.6 -5.5
H 0.076 -0.439 2.308 11.7 -4.9 18.5
H -1.521 -2.285 2.494 -2.5 -6.8 7.3
H -3.308 -0.999 -1.216 -16.6 1.2 -19.1
H -1.654 0.817 -1.419 9.1 11.1 1.3

Bond to hydrogen, length, relaxed length, force on H away from its neighbour:
C1–H17 1.011 1.079 66.7
C1–H18 1.100 1.082 -12.5
C2–H19 1.073 1.084 9.8
C3–H20 1.126 1.081 -33.5
C4–H21 0.996 1.082 86.1
C6–H22 1.084 1.094 12.1
C7–H23 1.226 1.083 -71.8
C8–H24 1.081 1.083 4.9
C8–H25 1.088 1.080 -6.0
C10–H26 1.062 1.082 20.4
C11–H27 1.069 1.081 9.8
C15–H28 1.050 1.080 24.5
C16–H29 1.075 1.081 5.0